## Enthalpies of homolysis of CN(C)CC=CCCl (calculated, isolated molecules, 298.15 K, ±0.02 eV)

bond: radicals formed, enthalpy of homolysis (eV)
- C-N: [CH3] + C[N]CC=CCCl, 3.446
- C-N: C[N]C + [CH2]C=CCCl, 2.820
- C-C: [CH2]N(C)C + [CH]=CCCl, 4.074
- C-C: [CH]=CCN(C)C + [CH2]Cl, 4.332
- C-Cl: [CH2]C=CCN(C)C + [Cl], 3.030
- C-H: [CH2]N(C)CC=CCCl + [H], 4.037
- C-H: CN(C)[CH]C=CCCl + [H], 3.382
- C-H: CN(C)C[C]=CCCl + [H], 4.757
- C-H: CN(C)CC=[C]CCl + [H], 4.728
- C-H: CN(C)CC=C[CH]Cl + [H], 3.686